Conformers (computed, gas phase, atoms numbered as in the SMILES, hydrogens last, from a machine-learned potential, ±0.1 kcal/mol)

C[C@@H](CC1CC1)OC(=O)CCCO:

| conformer | shape | energy above the lowest (kcal/mol) |
| --- | --- | --- |
| 1 | C1-C2-C3-C4 -68°; C2-C3-C4-C5 -147°; C1-C2-O7-C8 157°; C2-O7-C8-O9 -1°; O7-C8-C10-C11 101°; hydrogen bond O13-H···O9 2.11 Å | 0.00 |
| 2 | C1-C2-C3-C4 -67°; C2-C3-C4-C5 -148°; C1-C2-O7-C8 155°; C2-O7-C8-O9 0°; O7-C8-C10-C11 173°; hydrogen bond O13-H···O9 2.13 Å | 0.05 |
| 3 | C1-C2-C3-C4 58°; C2-C3-C4-C5 -161°; C1-C2-O7-C8 80°; C2-O7-C8-O9 2°; O7-C8-C10-C11 92°; hydrogen bond O13-H···O9 2.15 Å | 0.55 |
| 4 | C1-C2-C3-C4 -67°; C2-C3-C4-C5 91°; C1-C2-O7-C8 81°; C2-O7-C8-O9 3°; O7-C8-C10-C11 -160°; hydrogen bond O13-H···O9 1.86 Å | 0.84 |
| 5 | C1-C2-C3-C4 -70°; C2-C3-C4-C5 -148°; C1-C2-O7-C8 156°; C2-O7-C8-O9 -1°; O7-C8-C10-C11 -173° | 0.93 |

CSc1cnnc([C@@H](Nc2nc(C(F)(F)F)ns2)N(C)C)n1:

| conformer | shape | energy above the lowest (kcal/mol) |
| --- | --- | --- |
| 1 | C1-S2-C3-C4 -179°; N6-C7-C8-N9 4°; C7-C8-N9-C10 -179°; C8-N9-C10-N11 159°; N11-C12-C13-F14 58° | 0.00 |
| 2 | C1-S2-C3-C4 -177°; N6-C7-C8-N9 136°; C7-C8-N9-C10 -70°; C8-N9-C10-N11 161°; N11-C12-C13-F14 178° | 2.99 |
| 3 | C1-S2-C3-C4 -178°; N6-C7-C8-N9 133°; C7-C8-N9-C10 -72°; C8-N9-C10-N11 162°; N11-C12-C13-F14 -61° | 3.01 |

CSc1ncc([C@@H](CO)O[C@H](C)COc2ncsn2)c(CO)n1:

| conformer | shape | energy above the lowest (kcal/mol) |
| --- | --- | --- |
| 1 | C1-S2-C3-N4 -180°; C5-C6-C7-C8 -88°; C6-C7-C8-O9 -176°; C7-C8-O9-H31 -55°; C6-C7-O10-C11 92°; hydrogen bond O22-H···N23 1.97 Å | 0.00 |
| 2 | C1-S2-C3-N4 176°; C5-C6-C7-C8 -80°; C6-C7-C8-O9 -180°; C7-C8-O9-H31 -55°; C6-C7-O10-C11 90° | 1.06 |
| 3 | C1-S2-C3-N4 0°; C5-C6-C7-C8 92°; C6-C7-C8-O9 -175°; C7-C8-O9-H31 -101°; C6-C7-O10-C11 131°; hydrogen bond O22-H···O10 1.88 Å | 1.32 |
| 4 | C1-S2-C3-N4 1°; C5-C6-C7-C8 -78°; C6-C7-C8-O9 180°; C7-C8-O9-H31 -55°; C6-C7-O10-C11 75° | 1.90 |
| 5 | C1-S2-C3-N4 180°; C5-C6-C7-C8 -71°; C6-C7-C8-O9 -169°; C7-C8-O9-H31 76°; C6-C7-O10-C11 70°; hydrogen bond O22-H···N19 2.06 Å | 2.84 |

CC#CC[C@@](O)(OC)c1ccco1:

| conformer | shape | energy above the lowest (kcal/mol) |
| --- | --- | --- |
| 1 | C3-C4-C5-O6 -52°; C4-C5-O6-H19 46°; C4-C5-O7-C8 178°; C4-C5-C9-C10 118° | 0.00 |
| 2 | C3-C4-C5-O6 56°; C4-C5-O6-H19 48°; C4-C5-O7-C8 174°; C4-C5-C9-C10 118° | 1.56 |
| 3 | C3-C4-C5-O6 65°; C4-C5-O6-H19 -85°; C4-C5-O7-C8 -173°; C4-C5-C9-C10 -75° | 2.68 |
| 4 | C3-C4-C5-O6 177°; C4-C5-O6-H19 56°; C4-C5-O7-C8 177°; C4-C5-C9-C10 105° | 3.48 |
| 5 | C3-C4-C5-O6 177°; C4-C5-O6-H19 56°; C4-C5-O7-C8 177°; C4-C5-C9-C10 105° | 3.49 |

CS(=O)(=O)c1cccc(C(=O)c2cccnc2)c1:

| conformer | shape | energy above the lowest (kcal/mol) |
| --- | --- | --- |
| 1 | C1-S2-C5-C6 93°; C8-C9-C10-O11 27°; C9-C10-C12-C13 -152° | 0.00 |
| 2 | C1-S2-C5-C6 99°; C8-C9-C10-O11 28°; C9-C10-C12-C13 -154° | 0.02 |
| 3 | C1-S2-C5-C6 -90°; C8-C9-C10-O11 28°; C9-C10-C12-C13 -155° | 0.12 |
| 4 | C1-S2-C5-C6 86°; C8-C9-C10-O11 -30°; C9-C10-C12-C13 156° | 0.14 |
| 5 | C1-S2-C5-C6 99°; C8-C9-C10-O11 -147°; C9-C10-C12-C13 -155° | 0.28 |

CN(C)c1cnncc1CC[C@@H](Br)[C@@H]1CNc2nscc2C1:

| conformer | shape | energy above the lowest (kcal/mol) |
| --- | --- | --- |
| 1 | C1-N2-C4-C5 12°; C8-C9-C10-C11 -129°; C9-C10-C11-C12 50°; C10-C11-C12-Br13 63°; C11-C12-C14-C15 78° | 0.00 |
| 2 | C1-N2-C4-C5 13°; C8-C9-C10-C11 -128°; C9-C10-C11-C12 48°; C10-C11-C12-Br13 60°; C11-C12-C14-C15 175° | 0.21 |
| 3 | C1-N2-C4-C5 115°; C8-C9-C10-C11 81°; C9-C10-C11-C12 68°; C10-C11-C12-Br13 71°; C11-C12-C14-C15 -63° | 0.45 |
| 4 | C1-N2-C4-C5 118°; C8-C9-C10-C11 47°; C9-C10-C11-C12 57°; C10-C11-C12-Br13 61°; C11-C12-C14-C15 177° | 0.91 |
| 5 | C1-N2-C4-C5 -114°; C8-C9-C10-C11 -112°; C9-C10-C11-C12 59°; C10-C11-C12-Br13 70°; C11-C12-C14-C15 69° | 1.13 |